Conformers (calculated, isolated molecules, atoms numbered as in the SMILES, hydrogens last, machine-learned potential, ±0.004 eV)

O=C[C@H]1CCCC[C@H]1S:

| conformer | shape | energy above the lowest (eV) |
| --- | --- | --- |
| 1 | O1-C2-C3-C4 -140°; C7-C8-S9-H21 -166°; C2 on C3 equatorial; S9 on C8 axial | 0.000 |
| 2 | O1-C2-C3-C4 -116°; C7-C8-S9-H21 61°; C2 on C3 axial; S9 on C8 equatorial | 0.011 |
| 3 | O1-C2-C3-C4 5°; C7-C8-S9-H21 -174°; C2 on C3 equatorial; S9 on C8 axial | 0.052 |
| 4 | O1-C2-C3-C4 155°; C7-C8-S9-H21 61°; C2 on C3 equatorial; S9 on C8 axial | 0.074 |
| 5 | O1-C2-C3-C4 151°; C7-C8-S9-H21 -83°; C2 on C3 equatorial; S9 on C8 axial | 0.090 |

CC(=O)Nc1ccc2cccc(N)c2c1:

| conformer | shape | energy above the lowest (eV) |
| --- | --- | --- |
| 1 | C1-C2-N4-C5 176°; C2-N4-C5-C6 -172°; C11-C12-N13-H25 150° | 0.000 |
| 2 | C1-C2-N4-C5 177°; C2-N4-C5-C6 8°; C11-C12-N13-H25 -14° | 0.062 |
| 3 | C1-C2-N4-C5 2°; C2-N4-C5-C6 132°; C11-C12-N13-H25 141° | 0.134 |

NC[C@H]1CCCC[C@H]1C(F)F:

| conformer | shape | energy above the lowest (eV) |
| --- | --- | --- |
| 1 | H12-N1-C2-C3 -180°; N1-C2-C3-C4 -178°; C7-C8-C9-F10 -52°; C2 on C3 equatorial; C9 on C8 axial | 0.000 |
| 2 | H12-N1-C2-C3 66°; N1-C2-C3-C4 59°; C7-C8-C9-F10 -66°; C2 on C3 axial; C9 on C8 equatorial | 0.010 |
| 3 | H12-N1-C2-C3 166°; N1-C2-C3-C4 55°; C7-C8-C9-F10 175°; C2 on C3 axial; C9 on C8 equatorial | 0.056 |
| 4 | H12-N1-C2-C3 63°; N1-C2-C3-C4 -58°; C7-C8-C9-F10 -57°; C2 on C3 equatorial; C9 on C8 axial | 0.057 |
| 5 | H12-N1-C2-C3 -174°; N1-C2-C3-C4 -76°; C7-C8-C9-F10 -61°; C2 on C3 axial; C9 on C8 equatorial | 0.074 |

C#Cc1ccc2ccc(OC)nc2c1:

| conformer | shape | energy above the lowest (eV) |
| --- | --- | --- |
| 1 | C8-C9-O10-C11 -180° | 0.000 |
| 2 | C8-C9-O10-C11 0° | 0.254 |

CS(=O)(=O)C1CCNCC1:

| conformer | shape | energy above the lowest (eV) |
| --- | --- | --- |
| 1 | C1-S2-C5-C6 -64°; S2 on C5 equatorial | 0.000 |
| 2 | C1-S2-C5-C6 61°; S2 on C5 equatorial | 0.014 |
| 3 | C1-S2-C5-C6 -67°; S2 on C5 axial | 0.081 |
| 4 | C1-S2-C5-C6 -68°; S2 on C5 axial | 0.127 |
| 5 | C1-S2-C5-C6 67°; S2 on C5 axial | 0.175 |

C[C@H](COc1ccccc1)OC(=O)CC#N:

| conformer | shape | energy above the lowest (eV) |
| --- | --- | --- |
| 1 | C1-C2-C3-O4 -62°; C2-C3-O4-C5 -89°; C3-O4-C5-C6 -52°; C1-C2-O11-C12 -166°; C2-O11-C12-O13 7° | 0.000 |
| 2 | C1-C2-C3-O4 172°; C2-C3-O4-C5 177°; C3-O4-C5-C6 -179°; C1-C2-O11-C12 -87°; C2-O11-C12-O13 0° | 0.028 |
| 3 | C1-C2-C3-O4 172°; C2-C3-O4-C5 177°; C3-O4-C5-C6 -178°; C1-C2-O11-C12 -87°; C2-O11-C12-O13 1° | 0.030 |
| 4 | C1-C2-C3-O4 173°; C2-C3-O4-C5 180°; C3-O4-C5-C6 0°; C1-C2-O11-C12 -85°; C2-O11-C12-O13 2° | 0.041 |
| 5 | C1-C2-C3-O4 -54°; C2-C3-O4-C5 179°; C3-O4-C5-C6 -179°; C1-C2-O11-C12 -158°; C2-O11-C12-O13 1° | 0.043 |